Reaction energies (computed, gas phase, 298.15 K, ±1 kcal/mol)

{"reaction": "CP(C)OC(=O)c1nnnc2nsnc12 + ClCl -> CP(CCl)OC(=O)c1nnnc2nsnc12 + Cl", "type": "chlorination of a saturated carbon", "delta_h_kcal_per_mol": -25.6, "gibbs_energy_of_reaction_kcal_per_mol": -24.4, "log10_k": 17.9}
{"reaction": "CP(C)OC(Cc1cccc2ccccc12)C(C)(C)CS(N)(=O)=O + ClCl -> CP(C)OC(Cc1cccc2cc(Cl)ccc12)C(C)(C)CS(N)(=O)=O + Cl", "type": "chlorination of the aromatic ring", "delta_h_kcal_per_mol": -27.2, "gibbs_energy_of_reaction_kcal_per_mol": -27.2, "log10_k": 19.9}
{"reaction": "CP(C)OC1CCOC1 + ClCl -> CP(C)OC1CCOC1Cl + Cl", "type": "chlorination of a saturated carbon", "delta_h_kcal_per_mol": -33.8, "gibbs_energy_of_reaction_kcal_per_mol": -33.0, "log10_k": 24.2}
{"reaction": "CP(C)OCC(=O)N(CC(=O)c1ncon1)C(N)=O + C#N -> CP(C)OCC(=O)N(CC(O)(C#N)c1ncon1)C(N)=O", "type": "addition of hydrogen cyanide to the carbonyl group", "delta_h_kcal_per_mol": -8.5, "gibbs_energy_of_reaction_kcal_per_mol": 2.9, "log10_k": -2.2}
{"reaction": "CP(C)Oc1ncno1 + ClCl -> CP(C)Oc1nc(Cl)no1 + Cl", "type": "chlorination of the aromatic ring", "delta_h_kcal_per_mol": -26.1, "gibbs_energy_of_reaction_kcal_per_mol": -25.5, "log10_k": 18.7}
{"reaction": "CP(C)Oc1nnns1 + ClCl -> CP(CCl)Oc1nnns1 + Cl", "type": "chlorination of a saturated carbon", "delta_h_kcal_per_mol": -25.3, "gibbs_energy_of_reaction_kcal_per_mol": -24.2, "log10_k": 17.8}
{"reaction": "CP(C)SC1(Cl)CC1NCC(=O)c1ccc(C(=O)O)nn1 + ClCl -> CP(C)SC1(Cl)CC1NC(Cl)C(=O)c1ccc(C(=O)O)nn1 + Cl", "type": "chlorination of a saturated carbon", "delta_h_kcal_per_mol": -29.5, "gibbs_energy_of_reaction_kcal_per_mol": -28.6, "log10_k": 21.0}
{"reaction": "CP(C)Sc1nnno1 + ClCl -> CP(CCl)Sc1nnno1 + Cl", "type": "chlorination of a saturated carbon", "delta_h_kcal_per_mol": -24.9, "gibbs_energy_of_reaction_kcal_per_mol": -24.5, "log10_k": 17.9}
{"reaction": "CP(C)c1[nH]nnc1Cl + ClCl -> CP(CCl)c1[nH]nnc1Cl + Cl", "type": "chlorination of a saturated carbon", "delta_h_kcal_per_mol": -26.0, "gibbs_energy_of_reaction_kcal_per_mol": -25.2, "log10_k": 18.4}
{"reaction": "CP(C)c1c(C#N)c(CN)c(C=O)c(Cl)c1SCOc1nn[nH]n1 + ClCl -> CP(C)c1c(C#N)c(CN)c(C=O)c(Cl)c1SC(Cl)Oc1nn[nH]n1 + Cl", "type": "chlorination of a saturated carbon", "delta_h_kcal_per_mol": -18.1, "gibbs_energy_of_reaction_kcal_per_mol": -19.2, "log10_k": 14.1}
{"reaction": "CP(C)c1c(Cl)cccc1P(C)CCc1ccnnc1Cl + O[N+](=O)[O-] -> CP(C)c1c(P(C)CCc2ccnnc2Cl)ccc([N+](=O)[O-])c1Cl + O", "type": "nitration of the aromatic ring with nitric acid", "delta_h_kcal_per_mol": -22.8, "gibbs_energy_of_reaction_kcal_per_mol": -21.3, "log10_k": 15.6}
{"reaction": "CP(C)c1c(O)nc(Cl)nc1NC(=O)c1ccc(C(N)=O)nc1 + ClCl -> CP(C)c1c(O)nc(Cl)nc1NC(=O)c1cnc(C(N)=O)c(Cl)c1 + Cl", "type": "chlorination of the aromatic ring", "delta_h_kcal_per_mol": -21.6, "gibbs_energy_of_reaction_kcal_per_mol": -21.1, "log10_k": 15.5}